Computed conformers (gas phase, atoms numbered as in the SMILES, hydrogens last, ±0.4 kJ/mol):

O=S(=O)(N[C@H]1CCCO1)[C@H]1CC[C@@]23SCC[C@H]2CC[C@H]3N1:

{"conformer": "1", "shape": "O1-S2-N4-C5 -47°; S2-N4-C5-C6 160°; O1-S2-C10-C11 -171°; S2 on C10 axial; S14 on C13 axial; C17 on C13 equatorial; C19 on C20 axial", "energy_above_the_lowest_kj_per_mol": 0.0}
{"conformer": "2", "shape": "O1-S2-N4-C5 -20°; S2-N4-C5-C6 90°; O1-S2-C10-C11 -169°; S2 on C10 axial; S14 on C13 axial; C17 on C13 equatorial; C19 on C20 axial", "energy_above_the_lowest_kj_per_mol": 9.0}
{"conformer": "3", "shape": "O1-S2-N4-C5 -5°; S2-N4-C5-C6 161°; O1-S2-C10-C11 -40°; S2 on C10 axial; S14 on C13 axial; C17 on C13 equatorial; C19 on C20 axial", "energy_above_the_lowest_kj_per_mol": 10.6}
{"conformer": "4", "shape": "O1-S2-N4-C5 132°; S2-N4-C5-C6 73°; O1-S2-C10-C11 -59°; S2 on C10 axial; S14 on C13 axial; C17 on C13 equatorial; C19 on C20 axial", "energy_above_the_lowest_kj_per_mol": 13.7}

C=CC(C=C)S/C=C\c1ccccc1:

{"conformer": "1", "shape": "C1-C2-C3-C4 6°; C2-C3-C4-C5 -124°; C2-C3-S6-C7 168°; C3-S6-C7-C8 -163°; C7-C8-C9-C10 -24°", "energy_above_the_lowest_kj_per_mol": 0.0}
{"conformer": "2", "shape": "C1-C2-C3-C4 7°; C2-C3-C4-C5 -122°; C2-C3-S6-C7 169°; C3-S6-C7-C8 168°; C7-C8-C9-C10 22°", "energy_above_the_lowest_kj_per_mol": 0.8}
{"conformer": "3", "shape": "C1-C2-C3-C4 3°; C2-C3-C4-C5 -116°; C2-C3-S6-C7 -59°; C3-S6-C7-C8 -161°; C7-C8-C9-C10 -21°", "energy_above_the_lowest_kj_per_mol": 1.7}
{"conformer": "4", "shape": "C1-C2-C3-C4 -128°; C2-C3-C4-C5 15°; C2-C3-S6-C7 -72°; C3-S6-C7-C8 -171°; C7-C8-C9-C10 -20°", "energy_above_the_lowest_kj_per_mol": 2.5}

CS(=O)(=O)[C@H]1C[C@H](O[C@H](Br)/C=N\c2ccnnc2)N1/C=C/N:

{"conformer": "1", "shape": "C1-S2-C5-C6 -75°; C6-C7-O8-C9 175°; C7-O8-C9-Br10 -77°; O8-C9-C11-N12 -138°; C11-N12-C13-C14 -107°; hydrogen bond N22-H···N17 2.19 Å", "energy_above_the_lowest_kj_per_mol": 0.0}
{"conformer": "2", "shape": "C1-S2-C5-C6 -61°; C6-C7-O8-C9 165°; C7-O8-C9-Br10 -79°; O8-C9-C11-N12 -148°; C11-N12-C13-C14 -106°", "energy_above_the_lowest_kj_per_mol": 8.9}
{"conformer": "3", "shape": "C1-S2-C5-C6 -64°; C6-C7-O8-C9 106°; C7-O8-C9-Br10 -69°; O8-C9-C11-N12 14°; C11-N12-C13-C14 -113°", "energy_above_the_lowest_kj_per_mol": 16.7}
{"conformer": "4", "shape": "C1-S2-C5-C6 -67°; C6-C7-O8-C9 110°; C7-O8-C9-Br10 -71°; O8-C9-C11-N12 -136°; C11-N12-C13-C14 -98°", "energy_above_the_lowest_kj_per_mol": 22.7}

CS(=O)(=O)[C@H]1C[C@@H](O[C@H](Br)/C=N/c2ccnnc2)N1/C=C/N:

{"conformer": "1", "shape": "C1-S2-C5-C6 -163°; C6-C7-O8-C9 49°; C7-O8-C9-Br10 -105°; O8-C9-C11-N12 -9°; C11-N12-C13-C14 -49°", "energy_above_the_lowest_kj_per_mol": 0.0}
{"conformer": "2", "shape": "C1-S2-C5-C6 86°; C6-C7-O8-C9 60°; C7-O8-C9-Br10 -161°; O8-C9-C11-N12 30°; C11-N12-C13-C14 46°", "energy_above_the_lowest_kj_per_mol": 3.7}
{"conformer": "3", "shape": "C1-S2-C5-C6 -60°; C6-C7-O8-C9 63°; C7-O8-C9-Br10 -146°; O8-C9-C11-N12 -126°; C11-N12-C13-C14 60°", "energy_above_the_lowest_kj_per_mol": 6.4}
{"conformer": "4", "shape": "C1-S2-C5-C6 90°; C6-C7-O8-C9 65°; C7-O8-C9-Br10 -162°; O8-C9-C11-N12 -149°; C11-N12-C13-C14 52°", "energy_above_the_lowest_kj_per_mol": 8.6}
{"conformer": "5", "shape": "C1-S2-C5-C6 82°; C6-C7-O8-C9 62°; C7-O8-C9-Br10 -133°; O8-C9-C11-N12 -134°; C11-N12-C13-C14 129°", "energy_above_the_lowest_kj_per_mol": 8.6}

CS(=O)(=O)[C@H]1C[C@@H](O[C@H](Br)/C=N\c2ccnnc2)N1/C=C/N:

{"conformer": "1", "shape": "C1-S2-C5-C6 78°; C6-C7-O8-C9 49°; C7-O8-C9-Br10 -95°; O8-C9-C11-N12 -84°; C11-N12-C13-C14 -61°", "energy_above_the_lowest_kj_per_mol": 0.0}
{"conformer": "2", "shape": "C1-S2-C5-C6 -61°; C6-C7-O8-C9 61°; C7-O8-C9-Br10 -96°; O8-C9-C11-N12 -139°; C11-N12-C13-C14 -99°", "energy_above_the_lowest_kj_per_mol": 4.1}
{"conformer": "3", "shape": "C1-S2-C5-C6 77°; C6-C7-O8-C9 52°; C7-O8-C9-Br10 -101°; O8-C9-C11-N12 -20°; C11-N12-C13-C14 88°", "energy_above_the_lowest_kj_per_mol": 6.1}
{"conformer": "4", "shape": "C1-S2-C5-C6 -54°; C6-C7-O8-C9 153°; C7-O8-C9-Br10 -106°; O8-C9-C11-N12 -124°; C11-N12-C13-C14 114°", "energy_above_the_lowest_kj_per_mol": 13.3}

C/N=C(/CCCO)OC:

{"conformer": "1", "shape": "N2-C3-C4-C5 -8°; C3-C4-C5-C6 69°; C4-C5-C6-O7 -90°; C5-C6-O7-H19 41°; N2-C3-O8-C9 -178°; hydrogen bond O7-H···N2 1.85 Å", "energy_above_the_lowest_kj_per_mol": 0.0}
{"conformer": "2", "shape": "N2-C3-C4-C5 -6°; C3-C4-C5-C6 85°; C4-C5-C6-O7 -55°; C5-C6-O7-H19 -20°; N2-C3-O8-C9 -176°; hydrogen bond O7-H···N2 1.93 Å", "energy_above_the_lowest_kj_per_mol": 1.3}
{"conformer": "3", "shape": "N2-C3-C4-C5 -93°; C3-C4-C5-C6 76°; C4-C5-C6-O7 -68°; C5-C6-O7-H19 62°; N2-C3-O8-C9 -174°; hydrogen bond O7-H···N2 2.02 Å", "energy_above_the_lowest_kj_per_mol": 4.5}
{"conformer": "4", "shape": "N2-C3-C4-C5 9°; C3-C4-C5-C6 73°; C4-C5-C6-O7 61°; C5-C6-O7-H19 -175°; N2-C3-O8-C9 -179°", "energy_above_the_lowest_kj_per_mol": 8.0}
{"conformer": "5", "shape": "N2-C3-C4-C5 4°; C3-C4-C5-C6 -178°; C4-C5-C6-O7 -60°; C5-C6-O7-H19 -177°; N2-C3-O8-C9 -177°", "energy_above_the_lowest_kj_per_mol": 10.3}